# Computed bond dissociation enthalpies (gas phase, 298.15 K, ±0.5 kcal/mol)

## C=CC(SC#N)C(F)F

bond	radicals formed	bond dissociation enthalpy (kcal/mol)
C-F	C=CC([CH]F)SC#N + fluorine atom ([F])	117.7
C-H	[CH]=CC(SC#N)C(F)F + hydrogen atom ([H])	111.8
C-H	C=[C]C(SC#N)C(F)F + hydrogen atom ([H])	108.4
C-H	C=CC(SC#N)[C](F)F + hydrogen atom ([H])	100.9
C-S	C=CC([S])C(F)F + [C]#N	100.2
C-C	vinyl radical ([CH]=C) + N#CS[CH]C(F)F	97.4
C-H	C=C[C](SC#N)C(F)F + hydrogen atom ([H])	85.5
C-C	C=C[CH]SC#N + F[CH]F	75.8
C-S	C=C[CH]C(F)F + N#C[S]	54.6

## C=CC(SC#N)C(N)=O

bond	radicals formed	bond dissociation enthalpy (kcal/mol)
N-H	C=CC(SC#N)C([NH])=O + hydrogen atom ([H])	114.4
C-H	[CH]=CC(SC#N)C(N)=O + hydrogen atom ([H])	112.4
C-H	C=[C]C(SC#N)C(N)=O + hydrogen atom ([H])	110.3
C-S	C=CC([S])C(N)=O + [C]#N	101.7
C-N	C=CC([C]=O)SC#N + amino radical ([NH2])	101.0
C-C	vinyl radical ([CH]=C) + N#CS[CH]C(N)=O	91.2
C-H	C=C[C](SC#N)C(N)=O + hydrogen atom ([H])	82.3
C-C	C=C[CH]SC#N + N[C]=O	70.4
C-S	C=C[CH]C(N)=O + N#C[S]	52.0

## C=CC(SC#N)C1CC1

bond	radicals formed	bond dissociation enthalpy (kcal/mol)
C-H	[CH]=CC(SC#N)C1CC1 + hydrogen atom ([H])	111.9
C-H	C=CC(SC#N)C1[CH]C1 + hydrogen atom ([H])	109.4
C-H	C=[C]C(SC#N)C1CC1 + hydrogen atom ([H])	108.4
C-H	C=CC(SC#N)[C]1CC1 + hydrogen atom ([H])	106.4
C-S	C=CC([S])C1CC1 + [C]#N	103.2
C-C	vinyl radical ([CH]=C) + N#CS[CH]C1CC1	96.5
C-C	C=C[CH]SC#N + [CH]1CC1	84.6
C-H	C=C[C](SC#N)C1CC1 + hydrogen atom ([H])	83.0
C-S	C=C[CH]C1CC1 + N#C[S]	56.3

## C=CC(SC#N)C1CO1

bond	radicals formed	bond dissociation enthalpy (kcal/mol)
C-H	[CH]=CC(SC#N)C1CO1 + hydrogen atom ([H])	111.9
C-H	C=[C]C(SC#N)C1CO1 + hydrogen atom ([H])	108.5
C-H	C=CC(SC#N)C1[CH]O1 + hydrogen atom ([H])	104.7
C-H	C=CC(SC#N)[C]1CO1 + hydrogen atom ([H])	102.8
C-S	C=CC([S])C1CO1 + [C]#N	102.2
C-C	vinyl radical ([CH]=C) + N#CS[CH]C1CO1	94.9
C-H	C=C[C](SC#N)C1CO1 + hydrogen atom ([H])	82.6
C-C	C=C[CH]SC#N + [CH]1CO1	80.1
C-S	C=C[CH]C1CO1 + N#C[S]	55.0

## C=CC(SC#N)N(C)C

bond	radicals formed	bond dissociation enthalpy (kcal/mol)
C-H	[CH]=CC(SC#N)N(C)C + hydrogen atom ([H])	112.1
C-H	C=[C]C(SC#N)N(C)C + hydrogen atom ([H])	107.5
C-S	C=CC([S])N(C)C + [C]#N	103.6
C-H	[CH2]N(C)C(C=C)SC#N + hydrogen atom ([H])	94.1
C-C	vinyl radical ([CH]=C) + CN(C)[CH]SC#N	91.6
C-H	C=C[C](SC#N)N(C)C + hydrogen atom ([H])	81.5
C-N	C=CC([N]C)SC#N + methyl radical ([CH3])	81.5
C-N	C=C[CH]SC#N + C[N]C	66.7
C-S	C=C[CH]N(C)C + N#C[S]	52.8

## C=CC(SC#N)P(C)C

bond	radicals formed	bond dissociation enthalpy (kcal/mol)
C-H	[CH]=CC(SC#N)P(C)C + hydrogen atom ([H])	112.0
C-H	C=[C]C(SC#N)P(C)C + hydrogen atom ([H])	108.0
C-S	C=CC([S])P(C)C + [C]#N	100.6
C-H	[CH2]P(C)C(C=C)SC#N + hydrogen atom ([H])	98.1
C-C	vinyl radical ([CH]=C) + CP(C)[CH]SC#N	93.6
C-H	C=C[C](SC#N)P(C)C + hydrogen atom ([H])	83.3
C-P	C=CC([P]C)SC#N + methyl radical ([CH3])	75.2
C-P	C=C[CH]SC#N + C[P]C	58.0
C-S	C=C[CH]P(C)C + N#C[S]	55.5

## C=CC(SC#N)S(C)=O

bond	radicals formed	bond dissociation enthalpy (kcal/mol)
C-H	[CH]=CC(SC#N)S(C)=O + hydrogen atom ([H])	112.0
C-H	C=[C]C(SC#N)S(C)=O + hydrogen atom ([H])	109.1
C-H	[CH2]S(=O)C(C=C)SC#N + hydrogen atom ([H])	101.3
C-S	C=CC([S])S(C)=O + [C]#N	99.3
C-C	vinyl radical ([CH]=C) + CS(=O)[CH]SC#N	95.7
C-H	C=C[C](SC#N)S(C)=O + hydrogen atom ([H])	83.1
C-S	C=CC(SC#N)[S]=O + methyl radical ([CH3])	55.4
C-S	C=C[CH]S(C)=O + N#C[S]	53.9
C-S	C=C[CH]SC#N + C[S]=O	35.9

## C=CC(SC#N)[Si](C)(C)C

bond	radicals formed	bond dissociation enthalpy (kcal/mol)
C-H	[CH]=CC(SC#N)[Si](C)(C)C + hydrogen atom ([H])	111.9
C-H	C=[C]C(SC#N)[Si](C)(C)C + hydrogen atom ([H])	106.8
C-H	[CH2][Si](C)(C)C(C=C)SC#N + hydrogen atom ([H])	101.3
C-S	C=CC([S])[Si](C)(C)C + [C]#N	98.9
C-Si	C=CC(SC#N)[Si](C)C + methyl radical ([CH3])	93.7
C-C	vinyl radical ([CH]=C) + C[Si](C)(C)[CH]SC#N	93.2
C-H	C=C[C](SC#N)[Si](C)(C)C + hydrogen atom ([H])	82.6
C-Si	C=C[CH]SC#N + C[Si](C)C	76.8
C-S	C=C[CH][Si](C)(C)C + N#C[S]	57.4